Electron affinities of radicals (computed, gas phase, 298.15 K, from a machine-learned potential, ±0.02 eV)

radical: anion, electron affinity (eV)
[NH]CC1CC(S)C(=O)O1: [NH-]CC1CC(S)C(=O)O1, 1.501
NCC1C[C](S)C(=O)O1: NCC1C[C-](S)C(=O)O1, 1.870
NCC1CC([S])C(=O)O1: NCC1CC([S-])C(=O)O1, 2.760